Heats of reaction (calculated, isolated molecules, 298.15 K, ±2 to 5 kJ/mol):

{"reaction": "Cc1sc2c(c1N[Si](C)(C)C)SC(C(=O)O)CC2 = Cc1sc2c(c1N[Si](C)(C)C)SCCC2 + O=C=O", "type": "loss of carbon dioxide", "delta_h_kj_per_mol": -34.5}
{"reaction": "Cc1sc2c(c1N[Si](C)(C)C)SC(C(=O)O)CC2 + C = Cc1sc2c(c1N[Si](C)(C)C)SC(C)CC2 + O=CO", "type": "exchange of groups with methane", "delta_h_kj_per_mol": 24.5}
{"reaction": "Cc1sc2c(c1N[Si](C)(C)C)SC(C(=O)O)CC2 + ClCl = Cc1sc2c(c1N[Si](C)(C)C)SC(C(=O)O)CC2Cl + Cl", "type": "chlorination of a saturated carbon", "delta_h_kj_per_mol": -128.1}
{"reaction": "Cc1sc2c(c1N[Si](C)(C)C)SC(C(=O)O)CC2 + OO = Cc1sc2c(c1N[Si](C)(C)C)S(=O)C(C(=O)O)CC2 + O", "type": "oxidation of the sulfur atom with hydrogen peroxide", "delta_h_kj_per_mol": -224.3}
{"reaction": "Cc1sc2c(c1N[Si](C)(C)C)SC(C(=O)O)CC2 + CO = COC(=O)C1CCc2sc(C)c(N[Si](C)(C)C)c2S1 + O", "type": "esterification with methanol", "delta_h_kj_per_mol": -23.8}
{"reaction": "Cc1sc2c(c1N[Si](C)(C)C)SC(C(=O)O)CC2 + CN = CNC(=O)C1CCc2sc(C)c(N[Si](C)(C)C)c2S1 + O", "type": "condensation of the acid with methylamine", "delta_h_kj_per_mol": -36.5}
{"reaction": "Cc1sc2c(c1N[Si](C)(C)C)SC(C(=O)O)CC2 + ClCl = Cc1sc2c(c1N[Si](C)(C)C)SC(C(=O)O)C(Cl)C2 + Cl", "type": "chlorination of a saturated carbon", "delta_h_kj_per_mol": -119.4}
{"reaction": "Cc1scc2c1CCC2N=Cc1conc1[N+](=O)[O-] + ClCl = Cc1sc(Cl)c2c1CCC2N=Cc1conc1[N+](=O)[O-] + Cl", "type": "chlorination of the aromatic ring", "delta_h_kj_per_mol": -110.5}
{"reaction": "Cc1scc2c1CCC2N=Cc1conc1[N+](=O)[O-] + C = C=NC1CCc2c1csc2C + Cc1conc1[N+](=O)[O-]", "type": "exchange of groups with methane", "delta_h_kj_per_mol": 32.0}
{"reaction": "Cc1scc2c1CCC2N=Cc1conc1[N+](=O)[O-] + O[N+](=O)[O-] = Cc1scc2c1CCC2N=Cc1c([N+](=O)[O-])noc1[N+](=O)[O-] + O", "type": "nitration of the aromatic ring with nitric acid", "delta_h_kj_per_mol": -69.0}
{"reaction": "Cc1scc2c1CCC2N=Cc1conc1[N+](=O)[O-] + [H][H] = Cc1scc2c1CCC2NCc1conc1[N+](=O)[O-]", "type": "hydrogenation of the C=N bond", "delta_h_kj_per_mol": -88.6}
{"reaction": "Cc1scc2c1CCC2N=Cc1conc1[N+](=O)[O-] + ClCl = Cc1scc2c1CCC2N=Cc1c([N+](=O)[O-])noc1Cl + Cl", "type": "chlorination of the aromatic ring", "delta_h_kj_per_mol": -101.7}
{"reaction": "Cc1scc2c1CCC2N=Cc1conc1[N+](=O)[O-] + O[N+](=O)[O-] = Cc1sc([N+](=O)[O-])c2c1CCC2N=Cc1conc1[N+](=O)[O-] + O", "type": "nitration of the aromatic ring with nitric acid", "delta_h_kj_per_mol": -120.5}
{"reaction": "Cc1scc2c1CCC2N=Cc1conc1[N+](=O)[O-] + ClCl = Cc1scc2c1CCC2(Cl)N=Cc1conc1[N+](=O)[O-] + Cl", "type": "chlorination of a saturated carbon", "delta_h_kj_per_mol": -136.5}
{"reaction": "Cc1scc2c1CCC2N=Cc1conc1[N+](=O)[O-] + ClCl = O=[N+]([O-])c1nocc1C=NC1CCc2c1csc2CCl + Cl", "type": "chlorination of a saturated carbon", "delta_h_kj_per_mol": -112.3}
{"reaction": "Cc1sccc1F + ClCl = Fc1ccsc1CCl + Cl", "type": "chlorination of a saturated carbon", "delta_h_kj_per_mol": -109.0}
{"reaction": "Cc1sccc1F + O[N+](=O)[O-] = Cc1sc([N+](=O)[O-])cc1F + O", "type": "nitration of the aromatic ring with nitric acid", "delta_h_kj_per_mol": -109.3}
{"reaction": "Cc1sccc1F + O[N+](=O)[O-] = Cc1scc([N+](=O)[O-])c1F + O", "type": "nitration of the aromatic ring with nitric acid", "delta_h_kj_per_mol": -101.2}
{"reaction": "Cc1sccc1F + ClCl = Cc1scc(Cl)c1F + Cl", "type": "chlorination of the aromatic ring", "delta_h_kj_per_mol": -109.3}
{"reaction": "Cc1sccc1F + ClCl = Cc1sc(Cl)cc1F + Cl", "type": "chlorination of the aromatic ring", "delta_h_kj_per_mol": -104.5}
{"reaction": "Cc1sccc1[N+](=O)[O-] + 3 [H][H] = Cc1sccc1N + 2 O", "type": "reduction of the nitro group with hydrogen", "delta_h_kj_per_mol": -449.2}
{"reaction": "Cc1sccc1[N+](=O)[O-] + ClCl = Cc1sc(Cl)cc1[N+](=O)[O-] + Cl", "type": "chlorination of the aromatic ring", "delta_h_kj_per_mol": -102.0}
{"reaction": "Cc1sccc1[N+](=O)[O-] + O[N+](=O)[O-] = Cc1sc([N+](=O)[O-])cc1[N+](=O)[O-] + O", "type": "nitration of the aromatic ring with nitric acid", "delta_h_kj_per_mol": -101.2}
{"reaction": "Cc1sccc1[N+](=O)[O-] + ClCl = O=[N+]([O-])c1ccsc1CCl + Cl", "type": "chlorination of a saturated carbon", "delta_h_kj_per_mol": -101.4}
{"reaction": "Cc1sccc1[N+](=O)[O-] + O[N+](=O)[O-] = Cc1scc([N+](=O)[O-])c1[N+](=O)[O-] + O", "type": "nitration of the aromatic ring with nitric acid", "delta_h_kj_per_mol": -80.6}
{"reaction": "Cc1sccc1[N+](=O)[O-] + ClCl = Cc1scc(Cl)c1[N+](=O)[O-] + Cl", "type": "chlorination of the aromatic ring", "delta_h_kj_per_mol": -93.3}
{"reaction": "Cc1scnc1C=NO + ClCl = ON=Cc1ncsc1CCl + Cl", "type": "chlorination of a saturated carbon", "delta_h_kj_per_mol": -107.6}
{"reaction": "Cc1scnc1C=NO + O[N+](=O)[O-] = Cc1sc([N+](=O)[O-])nc1C=NO + O", "type": "nitration of the aromatic ring with nitric acid", "delta_h_kj_per_mol": -100.2}
{"reaction": "Cc1scnc1C=NO + ClCl = Cc1sc(Cl)nc1C=NO + Cl", "type": "chlorination of the aromatic ring", "delta_h_kj_per_mol": -111.8}
{"reaction": "Cc1scnc1Cl + ClCl = ClCc1scnc1Cl + Cl", "type": "chlorination of a saturated carbon", "delta_h_kj_per_mol": -107.4}
{"reaction": "Cc1scnc1Cl + O[N+](=O)[O-] = Cc1sc([N+](=O)[O-])nc1Cl + O", "type": "nitration of the aromatic ring with nitric acid", "delta_h_kj_per_mol": -97.3}
{"reaction": "Cc1snc(NC(F)F)c1Br + ClCl = Cc1snc(NC(F)(F)Cl)c1Br + Cl", "type": "chlorination of a saturated carbon", "delta_h_kj_per_mol": -104.7}
{"reaction": "Cc1snc(NC(F)F)c1Br + ClCl = FC(F)Nc1nsc(CCl)c1Br + Cl", "type": "chlorination of a saturated carbon", "delta_h_kj_per_mol": -101.5}
{"reaction": "Cc1snc(NC(F)F)c1Br + Cl = Cc1snc(NC(F)F)c1Cl + Br", "type": "exchange of bromine for chlorine", "delta_h_kj_per_mol": 7.7}
{"reaction": "Cc1snnc1CO + ClCl = Cc1snnc1C(O)Cl + Cl", "type": "chlorination of a saturated carbon", "delta_h_kj_per_mol": -137.3}
{"reaction": "Cc1snnc1CO + ClCl = OCc1nnsc1CCl + Cl", "type": "chlorination of a saturated carbon", "delta_h_kj_per_mol": -104.7}
{"reaction": "Cc1snnc1CO + C = CO + Cc1nnsc1C", "type": "exchange of groups with methane", "delta_h_kj_per_mol": 18.5}
{"reaction": "Cc1snnc1CO = Cc1snnc1C=O + [H][H]", "type": "loss of hydrogen from the alcohol", "delta_h_kj_per_mol": 65.1}